Heats of reaction (computed, gas phase, 298.15 K, from a machine-learned potential, ±3 kJ/mol):

{"reaction": "c1ncc2nnsc2n1 + O[N+](=O)[O-] (nitric acid) = O=[N+]([O-])c1ncc2nnsc2n1 + O (water)", "reaction_enthalpy_kj_per_mol": -90.9}
{"reaction": "c1ncc2nocc2n1 + ClCl (chlorine) = Clc1ncnc2conc12 + Cl (hydrogen chloride)", "reaction_enthalpy_kj_per_mol": -125.7}
{"reaction": "c1ncc2nonc2n1 + ClCl (chlorine) = Clc1ncnc2nonc12 + Cl (hydrogen chloride)", "reaction_enthalpy_kj_per_mol": -123.1}
{"reaction": "c1ncc2nscc2n1 + O[N+](=O)[O-] (nitric acid) = O=[N+]([O-])c1snc2cncnc12 + O (water)", "reaction_enthalpy_kj_per_mol": -77.0}